Distorted molecules: computed positions (Å), relaxed positions (Å), forces (eV/Å, ±0.009) and work on the way back, half of force times distance (eV); atoms in the order of the SMILES, hydrogens last

O=[N+]([O-])c1ccc([C@H](Br)CCC(F)(F)F)cc1

atom  x (Å)  y (Å)  z (Å)  x0 (Å)  y0 (Å)  z0 (Å)  Fx (eV/Å)  Fy (eV/Å)  Fz (eV/Å)  work (eV)
O1    3.83   -1.23  -2.77  3.86    -1.22   -2.77   1.13       0.28       0.67       0.02
N2    2.65   -1.34  -3.01  2.67    -1.34   -3.01   1.09       0.20       2.09       0.01
O3    2.23   -1.58  -4.09  2.20    -1.59   -4.11   -1.72      -0.50      -2.40      0.05
C4    1.72   -1.19  -1.88  1.73    -1.18   -1.89   -0.78      0.39       -0.31      0.00
C5    2.18   -0.86  -0.60  2.23    -0.86   -0.64   2.74       -0.21      -1.55      0.10
C6    1.31   -0.72  0.43   1.33    -0.71   0.41    -0.21      0.25       0.49       -0.01
C7    -0.05  -0.88  0.20   -0.04   -0.86   0.20    -0.34      0.08       0.56       0.00
C8    -0.98  -0.65  1.36   -0.99   -0.64   1.34    -0.96      -0.04      -0.77      0.01
Br9   -1.98  -2.33  1.73   -1.96   -2.30   1.72    0.14       0.33       -0.07      0.01
C10   -2.03  0.48   1.10   -2.02   0.45    1.08    0.85       -1.37      -0.22      0.03
C11   -1.41  1.81   0.76   -1.41   1.82    0.75    -0.48      0.02       0.94       0.00
C12   -0.76  2.49   1.91   -0.74   2.49    1.91    1.09       0.11       0.41       0.01
F13   0.35   1.82   2.35   0.35    1.83    2.33    -0.32      0.03       -0.32      0.00
F14   -1.55  2.58   2.97   -1.55   2.60    2.97    -0.30      0.29       0.08       0.00
F15   -0.32  3.71   1.58   -0.35   3.73    1.59    -0.38      -0.23      0.14       0.00
C16   -0.53  -1.19  -1.08  -0.51   -1.19   -1.07   1.80       0.21       -0.55      0.02
C17   0.37   -1.32  -2.17  0.37    -1.35   -2.13   -0.43      -0.03      2.55       0.05
H18   3.31   -0.72  -0.52  3.29    -0.75   -0.50   -1.61      -0.19      0.14       0.02
H19   1.71   -0.44  1.41   1.70    -0.45   1.39    -0.35      -0.11      -0.17      0.00
H20   -0.44  -0.49  2.27   -0.44   -0.45   2.25    0.27       0.14       0.32       0.00
H21   -2.69  0.51   1.95   -2.68   0.54    1.94    -0.21      0.30       0.37       0.00
H22   -2.64  0.15   0.26   -2.64   0.15    0.23    -0.05      0.05       -0.12      0.00
H23   -2.18  2.46   0.41   -2.20   2.49    0.42    -0.57      0.61       -0.16      0.01
H24   -0.69  1.78   -0.01  -0.68   1.74    -0.05   0.83       -0.36      -0.93      0.03
H25   -1.56  -1.33  -1.23  -1.57   -1.34   -1.23   -1.05      -0.14      -0.18      0.01
H26   0.01   -1.59  -3.12  0.03    -1.60   -3.12   -0.17      -0.13      -1.00      0.00

Sum of the work: 0.38 eV. Energy above the relaxed shape: 0.37 eV

CC(=O)OC[C@](N)(C#N)CC#N

atom  x (Å)  y (Å)  z (Å)  x0 (Å)  y0 (Å)  z0 (Å)  Fx (eV/Å)  Fy (eV/Å)  Fz (eV/Å)  work (eV)
C1    -1.07  -2.82  0.42   -1.14   -2.96   0.70    -2.02      -3.98      8.07       1.48
C2    -1.31  -1.48  0.81   -1.31   -1.48   0.81    0.18       2.37       -1.30      0.00
O3    -1.64  -0.87  1.79   -1.64   -0.87   1.79    0.09       -0.84      -0.08      0.00
O4    -1.05  -0.88  -0.38  -1.05   -0.88   -0.38   -0.05      1.97       -0.42      0.00
C5    -1.10  0.53   -0.39  -1.10   0.53    -0.39   -0.01      0.11       -0.18      0.00
C6    0.30   1.12   -0.18  0.30    1.12    -0.18   -0.02      0.04       -0.02      0.00
N7    0.86   0.63   1.05   0.86    0.63    1.05    -0.03      -0.03      0.01       0.00
C8    0.14   2.60   -0.22  0.14    2.60    -0.22   0.01       0.01       0.00       0.00
N9    -0.01  3.74   -0.23  -0.01   3.74    -0.23   0.00       -0.01      0.00       0.00
C10   1.21   0.69   -1.35  1.21    0.69    -1.35   0.00       0.03       -0.01      0.00
C11   2.59   1.11   -1.13  2.59    1.11    -1.13   -0.04      -0.01      -0.01      0.00
N12   3.67   1.46   -0.91  3.67    1.46    -0.91   0.02       0.00       0.00       0.00
H13   -0.11  -3.19  0.44   -0.11   -3.19   0.44    2.45       -0.30      -0.82      0.00
H14   -1.78  -3.35  -0.09  -1.78   -3.35   -0.09   -1.50      -0.71      -2.14      0.00
H15   -1.40  -3.42  1.65   -1.40   -3.42   1.65    0.86       1.31       -3.13      0.00
H16   -1.77  0.89   0.39   -1.77   0.89    0.39    0.00       0.00       -0.01      0.00
H17   -1.48  0.83   -1.37  -1.48   0.83    -1.37   0.00       0.05       0.01       0.00
H18   0.23   0.78   1.83   0.23    0.78    1.83    0.01       0.01       -0.01      0.00
H19   1.74   1.07   1.26   1.74    1.07    1.26    0.02       0.01       0.01       0.00
H20   1.18   -0.40  -1.40  1.18    -0.40   -1.40   0.00       -0.02      0.00       0.00
H21   0.85   1.10   -2.29  0.85    1.10    -2.29   0.00       -0.01      0.01       0.00

Sum of the work: 1.48 eV. Energy above the relaxed shape: 1.97 eV